Isomers of C12H17N5O2 (calculated, gas phase, 298.15 K, machine-learned potential, ±0.04 eV):

| isomer | relative enthalpy (eV) |
| --- | --- |
| C#CN1CCC[C@@H](OC)[C@H]1Oc1nc2c([nH]1)NCN2 | 4.461 |
| C[C@@](C/C=C\c1nnno1)(CCCO)c1cnc[nH]1 | 2.976 |
| O=C(NC#Cc1nnco1)N[C@@H]1CCCCNCC1 | 2.850 |
| C#CCN(c1nnc[nH]1)[C@@H]1CC[C@H](C)CN1C(=O)O | 1.993 |
| CNc1c(NCOC)c(C#N)cc(C)c1C(=O)NN | 1.762 |
| C=Cc1ccc(NN)c(NC(=O)[C@@H]2CCNCO2)n1 | 1.640 |
| O=C[C@@]1(NC(=O)c2ncccn2)CCCCNCN1 | 1.098 |
| CC(=O)N[C@@H]1CCc2c(cnnc2C(N)=O)[C@@H]1CN | 0.000 |